**Reaction enthalpies from bond strengths (computed, gas phase, 298.15 K, bond dissociation enthalpies in kJ/mol, ±2 kJ/mol)**

CC(=O)ON(CC#N)C(=O)O + N → N#CN + CC(=O)ON(C)C(=O)O: ΔH 22.9 kJ/mol
  broken: C-C in CC(=O)ON(CC#N)C(=O)O 464.2, N-H in N 448.6
  formed: C-N in N#CN 489.3, C-H in CC(=O)ON(C)C(=O)O 400.6

CC(C)(C)N(OC(F)(F)F)C(=O)O + Cl → O=C(O)Cl + CC(C)(C)NOC(F)(F)F: ΔH 26.5 kJ/mol
  broken: C-N in CC(C)(C)N(OC(F)(F)F)C(=O)O 309.8, Cl-H in Cl 431.1
  formed: C-Cl in O=C(O)Cl 352.0, N-H in CC(C)(C)NOC(F)(F)F 362.4

CCN(C(=O)O)C(=O)O + ClCl → Cl + CC(Cl)N(C(=O)O)C(=O)O: ΔH -107.0 kJ/mol
  broken: H-C in CCN(C(=O)O)C(=O)O 420.5, Cl-Cl in ClCl 242.0
  formed: H-Cl in Cl 431.1, C-Cl in CC(Cl)N(C(=O)O)C(=O)O 338.4